# Calculated bonds broken and formed (isolated molecules, 298.15 K, bond dissociation enthalpies in kJ/mol, machine-learned potential, ±2 kJ/mol)

O=C(CCl)NC[N+](=O)[O-] + C → CCC(=O)NC[N+](=O)[O-] + Cl; broken C-Cl in O=C(CCl)NC[N+](=O)[O-] 330.9, C-H in C 438.0; formed C-C in CCC(=O)NC[N+](=O)[O-] 363.3, Cl-H in Cl 431.1; ΔH 768.9 - 794.4 = -25.5 kJ/mol

O=C(CCl)NCc1ccccc1 + C → CNCc1ccccc1 + O=CCCl; broken N-C in O=C(CCl)NCc1ccccc1 415.5, C-H in C 438.0; formed N-C in CNCc1ccccc1 343.0, C-H in O=CCCl 373.4; ΔH 853.5 - 716.4 = 137.1 kJ/mol

O=C(CF)NCBr + [H][H] → NCBr + O=CCF; broken N-C in O=C(CF)NCBr 416.0, H-H in [H][H] 435.4; formed N-H in NCBr 436.0, C-H in O=CCF 376.6; ΔH 851.4 - 812.6 = 38.8 kJ/mol

O=C(CF)NCCO + CCl → COCCNC(=O)CF + Cl; broken O-H in O=C(CF)NCCO 444.4, C-Cl in CCl 349.7; formed O-C in COCCNC(=O)CF 352.9, H-Cl in Cl 431.1; ΔH 794.1 - 784.0 = 10.1 kJ/mol

O=C(CF)NCF + Cl → O=C(CF)NCCl + F; broken C-F in O=C(CF)NCF 454.9, Cl-H in Cl 431.1; formed C-Cl in O=C(CF)NCCl 324.9, F-H in F 570.3; ΔH 886.0 - 895.2 = -9.2 kJ/mol